**Proton affinities, calculated (gas phase, 298.15 K, ±0.5 kcal/mol)**

**CC(C)CC(Cl)CCO**

ion formed,atom,proton affinity (kcal/mol)
CC(C)CC(Cl)CC[OH2+],O,196.5

**CC(C)CC(Cl)Oc1ccccc1**

ion formed,atom,proton affinity (kcal/mol)
CC(C)CC(Cl)[OH+]c1ccccc1,O,186.9

**CC(Cl)B(O)O**

ion formed,atom,proton affinity (kcal/mol)
CC(Cl)B(O)[OH2+],O,178.7

**CC(Cl)CS(C)(=O)=O**

ion formed,atom,proton affinity (kcal/mol)
CC(Cl)CS(C)(=O)=[OH+],O,195.9

**CC(Cl)OC(F)(F)F**

ion formed,atom,proton affinity (kcal/mol)
CC(Cl)[OH+]C(F)(F)F,O,160.7

**CC(Cl)Oc1ccccc1**

ion formed,atom,proton affinity (kcal/mol)
CC(Cl)[OH+]c1ccccc1,O,184.2